# Isomers (calculated, isolated molecules, 298.15 K)

## C12H20N2O5S2 (±4 kJ/mol)

isomer	ΔH relative to the lowest isomer listed (kJ/mol)
NS(=O)(=O)[C@H]1CC[C@H](NC(=O)[C@@]23CCCO[C@@H]2CSC3)O1	0
CCS(=O)(=O)CSc1noc(OCOC2CCCCC2)n1	191

## C10H13FNP (±2 kJ/mol)

isomer	ΔH relative to the lowest isomer listed (kJ/mol)
CP(C)C(=N)Cc1ccc(F)cc1	0
CP(C)C/N=C/c1ccc(F)cc1	6
CP(C)[N@]1C[C@H]1c1ccc(F)cc1	45
CP(C)[C@H]1N[C@@H]1c1ccc(F)cc1	60

## C6H10N2O3 (±0.9 kJ/mol)

isomer	ΔH relative to the lowest isomer listed (kJ/mol)
CCCC(=O)O/N=C/C(N)=O	0
CCCC(=O)O/N=C\C(N)=O	13

## C11H19F2NO3 (±3 kJ/mol)

isomer	ΔH relative to the lowest isomer listed (kJ/mol)
CC(=O)N[C@]1(C)C[C@@H](C(F)F)CO[C@@H]1CCO	0
CCO[C@]1(O)NCC[C@@H]2CCCO[C@]21C(F)F	69
O[C@H]1CCCC[C@H]1O[C@@]1(C(F)F)CCOCN1	89
C=C(F)[C@H]1C[C@](F)([C@@H](N)CO)C[C@@H](CCO)O1	144

## C4H7BrO2 (±1.4 kJ/mol)

isomer	ΔH relative to the lowest isomer listed (kJ/mol)
CC(=O)OCCBr	0
CC1(Br)OCCO1	58
COC[C@H]1O[C@@H]1Br	215

## C9H6F3N5O2 (±3 kJ/mol)

isomer	ΔH relative to the lowest isomer listed (kJ/mol)
Cc1cc(C(=O)c2nnc(C(F)(F)F)o2)nc(N)n1	0
OCc1cnnc(C(F)(F)F)c1Oc1nccnn1	202
NNc1cc2ccnnc2c(C(F)(F)F)c1[N+](=O)[O-]	394

## C13H22O (±1 kJ/mol)

isomer	ΔH relative to the lowest isomer listed (kJ/mol)
C1CCC23CCCC[C@H]2COC[C@@H]3C1	0
C1CC[C@]23CCCC[C@@H]2COC[C@@H]3C1	0

## C5H9NO3 (±0.8 kJ/mol)

isomer	ΔH relative to the lowest isomer listed (kJ/mol)
COC(=O)[C@H]1N[C@@H]1CO	0
COC(=O)[C@H]1N[C@H]1CO	12